# Calculated electron affinities of radicals (isolated molecules, 298.15 K, ±2 kJ/mol)

radical,anion,electron affinity (kJ/mol)
C=CC1=C[N]c2cc(O)ccc21,C=Cc1c[n-]c2cc(O)ccc12,230.0
C=Cc1c[nH]c2cc([O])ccc12,C=Cc1c[nH]c2cc([O-])ccc12,206.2
C=CC1=C[N]c2cc(OC(C)=O)ccc21,C=Cc1c[n-]c2cc(OC(C)=O)ccc12,257.0
[CH2]C(=O)Oc1ccc2c(C=C)c[nH]c2c1,C=Cc1c[nH]c2cc(OC([CH2-])=O)ccc12,213.5